# Calculated reaction enthalpies from bond strengths (gas phase, 298.15 K, bond dissociation enthalpies in kcal/mol, ±0.6 kcal/mol)

OCc1cccc(Cl)n1 + N → NCl + OCc1ccccn1
Broken: Cl-C in OCc1cccc(Cl)n1 93.5, N-H in N 107.2
Formed: Cl-N in NCl 61.3, C-H in OCc1ccccn1 108.4
ΔH = 200.7 - 169.7 = 31.0 kcal/mol

COC(=O)CN=C(CC(F)F)OC + [H][H] → COC=O + CN=C(CC(F)F)OC
Broken: C-C in COC(=O)CN=C(CC(F)F)OC 82.7, H-H in [H][H] 104.1
Formed: C-H in COC=O 99.4, C-H in CN=C(CC(F)F)OC 89.7
ΔH = 186.8 - 189.1 = -2.3 kcal/mol

O=C(Nc1ccccc1)Nc1cnccn1 + N → NNc1ccccc1 + O=CNc1cnccn1
Broken: N-C in O=C(Nc1ccccc1)Nc1cnccn1 85.4, N-H in N 107.2
Formed: N-N in NNc1ccccc1 54.1, C-H in O=CNc1cnccn1 94.8
ΔH = 192.6 - 148.9 = 43.7 kcal/mol